**Conformers, computed (gas phase, atoms numbered as in the SMILES, hydrogens last, ±0.1 kcal/mol)**

CCC[C@H](C(=O)O)C(C)C:

conformer	shape	ΔE (kcal/mol)
1	C1-C2-C3-C4 -177°; C2-C3-C4-C5 -58°; C3-C4-C5-O6 -62°; C4-C5-O7-H19 -180°; C3-C4-C8-C9 179°	0.00
2	C1-C2-C3-C4 179°; C2-C3-C4-C5 -70°; C3-C4-C5-O6 -27°; C4-C5-O7-H19 177°; C3-C4-C8-C9 -71°	0.22
3	C1-C2-C3-C4 -61°; C2-C3-C4-C5 -55°; C3-C4-C5-O6 -64°; C4-C5-O7-H19 -180°; C3-C4-C8-C9 179°	0.27
4	C1-C2-C3-C4 175°; C2-C3-C4-C5 -179°; C3-C4-C5-O6 -50°; C4-C5-O7-H19 179°; C3-C4-C8-C9 53°	0.99
5	C1-C2-C3-C4 63°; C2-C3-C4-C5 -81°; C3-C4-C5-O6 -44°; C4-C5-O7-H19 178°; C3-C4-C8-C9 58°	1.18

CCC[C@H](C(=O)O)C1CCC1:

conformer	shape	ΔE (kcal/mol)
1	C1-C2-C3-C4 -178°; C2-C3-C4-C5 -64°; C3-C4-C5-O6 -42°; C4-C5-O7-H20 177°; C3-C4-C8-C9 -67°	0.00
2	C1-C2-C3-C4 62°; C2-C3-C4-C5 -79°; C3-C4-C5-O6 -44°; C4-C5-O7-H20 176°; C3-C4-C8-C9 -69°	0.96
3	C1-C2-C3-C4 -63°; C2-C3-C4-C5 -60°; C3-C4-C5-O6 -63°; C4-C5-O7-H20 -180°; C3-C4-C8-C9 -175°	1.46
4	C1-C2-C3-C4 65°; C2-C3-C4-C5 -75°; C3-C4-C5-O6 134°; C4-C5-O7-H20 -176°; C3-C4-C8-C9 -71°	1.57
5	C1-C2-C3-C4 -177°; C2-C3-C4-C5 61°; C3-C4-C5-O6 -112°; C4-C5-O7-H20 -179°; C3-C4-C8-C9 -68°	1.84